**Conformers (computed, gas phase, atoms numbered as in the SMILES, hydrogens last, ±0.4 kJ/mol)**

CC(=O)[C@H]1C[C@@H]2CCCN[C@@H]2C1

conformer	shape	energy above the lowest (kJ/mol)
1	C1-C2-C4-C5 79°; C5 on C6 axial; C12 on C11 equatorial	0.0
2	C1-C2-C4-C5 166°; C5 on C6 axial; C12 on C11 equatorial	1.1
3	C1-C2-C4-C5 -45°; C5 on C6 axial; C12 on C11 equatorial	6.6
4	C1-C2-C4-C5 169°; C5 on C6 axial; C12 on C11 equatorial	7.8
5	C1-C2-C4-C5 82°; C5 on C6 axial; C12 on C11 equatorial	8.4

CC(=O)[C@H]1C[C@H]2CCN[C@@H]2C1

conformer	shape	energy above the lowest (kJ/mol)
1	C1-C2-C4-C5 73°	0.0
2	C1-C2-C4-C5 73°	3.6
3	C1-C2-C4-C5 -75°	8.0

CC(=O)[C@H]1C[C@@H]2CCN[C@H]2C1

conformer	shape	energy above the lowest (kJ/mol)
1	C1-C2-C4-C5 174°	0.0
2	C1-C2-C4-C5 84°	1.5
3	C1-C2-C4-C5 -49°	6.8
4	C1-C2-C4-C5 -49°	10.3

CC(=O)[C@H]1C[C@H]2CCNC[C@@H]21

conformer	shape	energy above the lowest (kJ/mol)
1	C1-C2-C4-C5 -178°; C5 on C6 equatorial; C4 on C11 equatorial	0.0
2	C1-C2-C4-C5 65°; C5 on C6 equatorial; C4 on C11 equatorial	0.8
3	C1-C2-C4-C5 128°; C5 on C6 equatorial; C4 on C11 equatorial	1.4
4	C1-C2-C4-C5 179°	16.2
5	C1-C2-C4-C5 130°	18.2

CC(=O)[C@H]1C[C@@H]2CCNC[C@H]21

conformer	shape	energy above the lowest (kJ/mol)
1	C1-C2-C4-C5 178°; C5 on C6 equatorial; C4 on C11 equatorial	0.0
2	C1-C2-C4-C5 87°; C5 on C6 equatorial; C4 on C11 equatorial	4.2
3	C1-C2-C4-C5 -12°; C5 on C6 equatorial; C4 on C11 equatorial	13.0
4	C1-C2-C4-C5 176°	17.9

CC(=O)[C@H]1C[C@H]2CCNC[C@H]2S1

conformer	shape	energy above the lowest (kJ/mol)
1	C1-C2-C4-C5 165°; C5 on C6 axial; S12 on C11 equatorial	0.0
2	C1-C2-C4-C5 -76°; C5 on C6 axial; S12 on C11 equatorial	5.0
3	C1-C2-C4-C5 -64°; C5 on C6 equatorial; S12 on C11 axial	18.1
4	C1-C2-C4-C5 -175°	19.3
5	C1-C2-C4-C5 -74°	20.5